# Deprotonation enthalpies, calculated (isolated molecules, 298.15 K, from a machine-learned potential, ±0.6 kcal/mol)

## COC(=O)C1CC([N+](=O)[O-])OC1=O

ion formed	atom	deprotonation enthalpy (kcal/mol)
COC(=O)[C-]1CC([N+](=O)[O-])OC1=O	C	331.2
COC(=O)C1C[C-]([N+](=O)[O-])OC1=O	C	349.0

## N=C(N)CCCl

ion formed	atom	deprotonation enthalpy (kcal/mol)
N=C([NH-])CCCl	N	357.9

## C=CCC(CO)CO

ion formed	atom	deprotonation enthalpy (kcal/mol)
C=CCC(C[O-])CO	O	358.6

## Cc1cccc(C(=O)NCC(F)(F)F)c1

ion formed	atom	deprotonation enthalpy (kcal/mol)
Cc1cccc(C(=O)[N-]CC(F)(F)F)c1	N	342.1

## CC#CCC(=O)OCc1ccncc1

ion formed	atom	deprotonation enthalpy (kcal/mol)
CC#C[CH-]C(=O)OCc1ccncc1	C	348.6